Effects of one substituent (computed, isolated molecules, 298.15 K, from a machine-learned potential, ±0.6 kcal/mol):

**Bond dissociation enthalpy**

substituent	molecule	product	bond dissociation enthalpy (kcal/mol)
carbamoyl	NC(=O)CC(=O)CCl	[CH2]C(N)=O + O=[C]CCl	80.1
methylsulfonyl	CS(=O)(=O)CC(=O)CCl	[CH2]S(C)(=O)=O + O=[C]CCl	85.6
acetoxy	CC(=O)OCC(=O)CCl	[CH2]OC(C)=O + O=[C]CCl	82.0
amino	NCC(=O)CCl	[CH2]N + O=[C]CCl	76.6
dimethylamino	CN(C)CC(=O)CCl	[CH2]N(C)C + O=[C]CCl	75.0
benzyl	O=C(CCl)CCc1ccccc1	O=[C]CCl + [CH2]Cc1ccccc1	85.0
H	CC(=O)CCl	[CH3] + O=[C]CCl	84.8
aminomethyl	NCCC(=O)CCl	[CH2]CN + O=[C]CCl	85.8
methoxycarbonyl	COC(=O)CC(=O)CCl	[CH2]C(=O)OC + O=[C]CCl	79.5
dihydroxyboryl	O=C(CCl)CB(O)O	O=[C]CCl + [CH2]B(O)O	84.2
2-thienyl	O=C(CCl)Cc1cccs1	O=[C]CCl + [CH2]c1cccs1	69.1
silyl	O=C(C[SiH3])CCl	O=[C]CCl + [CH2][SiH3]	82.9

**Proton affinity**

substituent	molecule	product	proton affinity (kcal/mol)
ethyl	CCCOC(=O)c1cccc(C(N)=O)c1	CCC[OH+]C(=O)c1cccc(C(N)=O)c1	185.2
hydroxymethyl	NC(=O)c1cccc(C(=O)OCCO)c1	NC(=O)c1cccc(C(=O)[OH+]CCO)c1	190.4
methoxycarbonyl	COC(=O)COC(=O)c1cccc(C(N)=O)c1	COC(=O)C[OH+]C(=O)c1cccc(C(N)=O)c1	189.8
methylsulfonyl	CS(=O)(=O)COC(=O)c1cccc(C(N)=O)c1	CS(=O)(=O)C[OH+]C(=O)c1cccc(C(N)=O)c1	181.3
isopropyl	CC(C)COC(=O)c1cccc(C(N)=O)c1	CC(C)C[OH+]C(=O)c1cccc(C(N)=O)c1	186.2
methyl	CCOC(=O)c1cccc(C(N)=O)c1	CC[OH+]C(=O)c1cccc(C(N)=O)c1	183.5
acetoxy	CC(=O)OCOC(=O)c1cccc(C(N)=O)c1	CC(=O)OC[OH+]C(=O)c1cccc(C(N)=O)c1	187.1
ethynyl	C#CCOC(=O)c1cccc(C(N)=O)c1	C#CC[OH+]C(=O)c1cccc(C(N)=O)c1	180.7
tert-butyl	CC(C)(C)COC(=O)c1cccc(C(N)=O)c1	CC(C)(C)C[OH+]C(=O)c1cccc(C(N)=O)c1	187.1
methoxy	COCOC(=O)c1cccc(C(N)=O)c1	COC[OH+]C(=O)c1cccc(C(N)=O)c1	185.3
formyl	NC(=O)c1cccc(C(=O)OCC=O)c1	NC(=O)c1cccc(C(=O)[OH+]CC=O)c1	184.4
acetyl	CC(=O)COC(=O)c1cccc(C(N)=O)c1	CC(=O)C[OH+]C(=O)c1cccc(C(N)=O)c1	191.5

substituent	molecule	product	proton affinity (kcal/mol)
carboxy	O=C(O)COC(=O)NCC(F)(F)F	O=C(O)C[OH+]C(=O)NCC(F)(F)F	179.2
mercapto	O=C(NCC(F)(F)F)OCS	O=C(NCC(F)(F)F)[OH+]CS	173.2
ethynyl	C#CCOC(=O)NCC(F)(F)F	C#CC[OH+]C(=O)NCC(F)(F)F	173.5
vinyl	C=CCOC(=O)NCC(F)(F)F	C=CC[OH+]C(=O)NCC(F)(F)F	178.1
ethyl	CCCOC(=O)NCC(F)(F)F	CCC[OH+]C(=O)NCC(F)(F)F	177.2
isopropyl	CC(C)COC(=O)NCC(F)(F)F	CC(C)C[OH+]C(=O)NCC(F)(F)F	178.6
methyl	CCOC(=O)NCC(F)(F)F	CC[OH+]C(=O)NCC(F)(F)F	176.2
bromo	O=C(NCC(F)(F)F)OCBr	O=C(NCC(F)(F)F)[OH+]CBr	168.8
H	COC(=O)NCC(F)(F)F	C[OH+]C(=O)NCC(F)(F)F	172.4
cyclopropyl	O=C(NCC(F)(F)F)OCC1CC1	O=C(NCC(F)(F)F)[OH+]CC1CC1	180.5
chloro	O=C(NCC(F)(F)F)OCCl	O=C(NCC(F)(F)F)[OH+]CCl	166.4
formyl	O=CCOC(=O)NCC(F)(F)F	O=CC[OH+]C(=O)NCC(F)(F)F	178.7